## Reaction thermochemistry, calculated (gas phase, 298.15 K, ±0.6 kcal/mol)

reaction	type	reaction enthalpy (kcal/mol)
c1cc2c(cn1)NCN2 + ClCl ⇌ ClC1Nc2ccncc2N1 + Cl	chlorination of a saturated carbon	-39.6
COB(O)C1CCC1 + [H][H] ⇌ CCCCB(O)OC	opening of the four-membered ring with hydrogen	-36.2
c1cc2c(cn1)OCC2 + ClCl ⇌ Clc1cc2c(cn1)OCC2 + Cl	chlorination of the aromatic ring	-30.4
COc1ccc(S)cn1 + O[N+](=O)[O-] ⇌ COc1ncc(S)cc1[N+](=O)[O-] + O	nitration of the aromatic ring with nitric acid	-22.8